Calculated geometry (gas phase, Å, at the energy minimum)

CC#CCC[C@H](Cl)c1ccc(F)cc1, C12H12ClF

26
CC#CCC[C@H](Cl)c1ccc(F)cc1 C12H12ClF
H -2.4112 3.1975 -2.9295
H 0.4468 -1.5426 2.7703
C -0.9228 2.3128 -1.7260
C -1.5317 2.5643 -3.0297
H -0.2641 0.9066 2.5435
C 1.8440 -2.5020 1.4645
C 2.1801 -2.7274 0.1400
H 1.1058 1.2812 0.5270
H 2.4398 -2.9423 2.2500
H 1.7438 -2.4074 -1.9251
H -1.8375 1.6319 -3.5013
C -0.7628 1.0830 1.5894
C 0.7350 -1.7153 1.7421
C 0.3382 -1.4179 -0.6093
C -0.4097 2.1178 -0.6512
H -1.7472 -0.0854 0.0805
H -0.2441 -0.9896 -1.4141
C 1.4490 -2.2024 -0.9071
H -0.8277 3.0636 -3.6925
Cl -2.3482 -1.0364 2.1281
C 0.1834 1.8493 0.6599
H 0.4564 2.7922 1.1346
C -1.1855 -0.2540 0.9960
H -1.6550 1.6774 1.7835
F 3.2521 -3.4889 -0.1335
C -0.0267 -1.1660 0.7101

Rotational constants (GHz): 0.697, 0.385, 0.287

COC(=O)NS(=O)(=O)c1ncc2cc(C)ccc2n1, C11H11N3O4S

30
COC(=O)NS(=O)(=O)c1ncc2cc(C)ccc2n1 C11H11N3O4S
S -2.0543 2.3533 1.5765
H 1.8227 0.1402 2.9860
C 2.7427 -0.8586 0.5924
O -1.6189 3.7059 1.6695
N -0.3975 0.9998 -0.0030
H 4.8459 -2.2727 -0.0758
H -4.7634 -1.0171 -0.7109
H 4.9226 -1.5496 -1.6836
H 0.3818 0.1154 -2.3414
C -3.7471 -1.1144 -0.3408
C -3.3369 1.1593 -0.5043
N 0.1217 1.0771 2.3369
C 2.1773 -0.9018 -1.7445
C 4.2764 -2.0750 -0.9807
C 3.0493 -1.2650 -0.6824
H 2.4235 -1.2243 -2.7480
C 1.5816 -0.0918 0.8405
N -2.9028 2.3005 0.1624
C -0.6125 1.3415 1.2348
H -3.0808 -1.3473 -1.1672
C 1.0443 -0.1614 -1.5339
O -2.7951 1.7313 2.6099
O -3.3336 0.0994 0.2968
C 1.2058 0.3681 2.1238
H 4.0092 -3.0298 -1.4331
H 3.3871 -1.1215 1.4222
O -3.6795 1.1760 -1.6558
H -2.7077 3.0766 -0.4516
C 0.7264 0.2598 -0.2239
H -3.6881 -1.8738 0.4294

Rotational constants (GHz): 0.631, 0.228, 0.191